Bond dissociation enthalpy by substituent, computed (gas phase, 298.15 K, machine-learned potential, ±0.5 kcal/mol)

substituent: molecule | product | bond dissociation enthalpy (kcal/mol)
cyano: CC(C)CCCCC#N | [CH2]CCC(C)C + [CH2]C#N | 83.6
amino: CC(C)CCCCN | [CH2]CCC(C)C + [CH2]N | 81.8
chloro: CC(C)CCCCCl | [CH2]CCC(C)C + [CH2]Cl | 88.7
bromo: CC(C)CCCCBr | [CH2]CCC(C)C + [CH2]Br | 89.9
aminomethyl: CC(C)CCCCCN | [CH2]CCC(C)C + [CH2]CN | 89.0
phenyl: CC(C)CCCCc1ccccc1 | [CH2]CCC(C)C + [CH2]c1ccccc1 | 77.3
methoxy: COCCCCC(C)C | [CH2]OC + [CH2]CCC(C)C | 86.5
formyl: CC(C)CCCCC=O | [CH2]CCC(C)C + [CH2]C=O | 82.7

cyclopropyl: CSCC(=O)CC1CC1 | CSC[C]=O + [CH2]C1CC1 | 82.0
fluoro: CSCC(=O)CF | CSC[C]=O + [CH2]F | 83.7
acetamido: CSCC(=O)CNC(C)=O | CSC[C]=O + [CH2]NC(C)=O | 79.3
acetyl: CSCC(=O)CC(C)=O | CSC[C]=O + [CH2]C(C)=O | 78.4
dimethylamino: CSCC(=O)CN(C)C | CSC[C]=O + [CH2]N(C)C | 76.0
formyl: CSCC(=O)CC=O | CSC[C]=O + [CH2]C=O | 76.4
ethynyl: C#CCC(=O)CSC | C#C[CH2] + CSC[C]=O | 72.4
acetoxy: CSCC(=O)COC(C)=O | CSC[C]=O + [CH2]OC(C)=O | 82.5

trifluoromethyl: FC(F)(F)c1cccnc1-c1ccc(Cl)cc1 | FC(F)(F)c1[c]ccnc1-c1ccc(Cl)cc1 + [H] | 113.3
methylsulfonyl: CS(=O)(=O)c1cccnc1-c1ccc(Cl)cc1 | CS(=O)(=O)c1[c]ccnc1-c1ccc(Cl)cc1 + [H] | 114.5
cyclobutyl: Clc1ccc(-c2ncccc2C2CCC2)cc1 | Clc1ccc(-c2ncc[c]c2C2CCC2)cc1 + [H] | 111.2
acetamido: CC(=O)Nc1cccnc1-c1ccc(Cl)cc1 | CC(=O)Nc1[c]ccnc1-c1ccc(Cl)cc1 + [H] | 112.6
mercapto: Sc1cccnc1-c1ccc(Cl)cc1 | Sc1[c]ccnc1-c1ccc(Cl)cc1 + [H] | 111.9
H: Clc1ccc(-c2ccccn2)cc1 (2-(4-chlorophenyl)pyridine) | Clc1ccc(-c2c[c]ccn2)cc1 + [H] | 112.1
acetyl: CC(=O)c1cccnc1-c1ccc(Cl)cc1 | CC(=O)c1[c]ccnc1-c1ccc(Cl)cc1 + [H] | 113.2